## Enthalpies of isomers, computed (isolated molecules, 298.15 K)

### C8H9NO4 (±0.6 kcal/mol)

isomer: relative enthalpy (kcal/mol)
CC(=O)Nc1oc(C)cc1C(=O)O: 0.0
N#CCCC(=O)C(=O)CCC(=O)O: 14.0
C#CCCC(=O)OC(=O)CC(N)=O: 34.8
COC(=O)[C@@H](O)/C=C/C(=O)CC#N: 38.6
COC(=O)c1cc(NO)ccc1O: 43.9
COc1ccc(N(O)C(=O)O)cc1: 50.7
COOc1ncccc1C(=O)OC: 86.2
COc1cccc(OC[N+](=O)[O-])c1: 99.6

### C9H11NO2 (±0.2 kcal/mol)

C/N=C(\O)COc1ccccc1: 0.0
C/N=C(/O)COc1ccccc1: 1.7

### C8H11O3P (±0.5 kcal/mol)

Cc1ccc(CP(=O)(O)O)cc1: 0.0
O=P(O)(O)CCc1ccccc1: 1.4
COP(=O)(OC)c1ccccc1: 29.0
CC(=O)c1oc(P(C)C)cc1O: 91.6